**Geometry and vibrations, computed (isolated molecules, Å, at the energy minimum)**

CC(C)(C)c1cccc(C(=O)NC[N+](=O)[O-])c1, C12H16N2O3:

Vibrational wavenumbers, cm⁻¹: 26, 31, 44, 50, 74, 114, 130, 163, 225, 232, 255, 276, 307, 321, 333, 338, 349, 360, 387, 426, 463, 483, 533, 535, 543, 572, 599, 675, 711, 715, 741, 776, 823, 829, 891, 897, 932, 945, 948, 957, 963, 1000, 1016, 1047, 1055, 1069, 1116, 1117, 1142, 1195, 1217, 1246, 1247, 1270, 1302, 1320, 1327, 1351, 1362, 1401, 1404, 1409, 1432, 1460, 1466, 1488, 1490, 1494, 1508, 1514, 1521, 1529, 1540, 1630, 1633, 1653, 1759, 3030, 3030, 3035, 3106, 3107, 3112, 3113, 3115, 3116, 3124, 3180, 3188, 3200, 3204, 3222, 3639
Zero-point energy: 170.4 kcal/mol
Entropy at 298.15 K (vibrations below 60 cm^-1 counted as 60): 545.4 J/(mol K)
Rotational constants (GHz): 1.014, 0.211, 0.194

33
CC(C)(C)c1cccc(C(=O)NC[N+](=O)[O-])c1
H -2.850 1.132 0.925
H 1.866 1.853 -2.678
H -1.430 3.141 1.108
C -2.053 -1.338 -0.047
C 2.496 2.083 -1.818
H 2.237 3.081 -1.466
C 3.221 1.379 0.470
H 3.114 0.642 1.265
C -3.840 -2.683 0.802
H 2.664 -1.110 -0.522
O -1.762 -2.220 -0.829
H 2.984 2.360 0.882
C 0.301 2.188 0.281
N -3.166 -1.448 0.768
H 2.158 -0.611 -2.141
H 0.901 3.084 0.368
H 4.265 1.392 0.152
O -2.158 -3.388 2.303
C 2.750 -0.324 -1.272
C 0.864 1.025 -0.260
C 2.318 1.031 -0.718
H -3.173 -0.892 1.605
H 3.535 2.103 -2.149
N -3.105 -3.739 1.625
C 0.053 -0.101 -0.354
C -1.272 -0.079 0.088
H -4.815 -2.602 1.271
H -3.918 -3.115 -0.188
O -3.565 -4.864 1.553
H 3.794 -0.269 -1.580
H 0.420 -1.027 -0.768
C -1.018 2.225 0.709
C -1.814 1.088 0.618

CN[C@@]1(P(C)C)C[C@@H]([C@@H](C)C(=O)OC)[C@H](N)N(CCO)[C@H]1NN, C14H32N5O3P:

Vibrational wavenumbers, cm⁻¹: 19, 41, 49, 58, 71, 77, 89, 116, 128, 142, 148, 165, 169, 181, 190, 196, 199, 211, 217, 225, 232, 248, 260, 267, 269, 275, 287, 305, 307, 329, 338, 348, 357, 360, 369, 387, 417, 446, 491, 496, 520, 552, 598, 617, 624, 662, 691, 715, 726, 766, 772, 779, 798, 827, 836, 838, 862, 876, 881, 896, 909, 923, 935, 965, 972, 997, 1006, 1019, 1035, 1051, 1067, 1091, 1100, 1106, 1114, 1126, 1143, 1159, 1164, 1178, 1183, 1185, 1189, 1196, 1219, 1221, 1229, 1254, 1276, 1289, 1299, 1310, 1315, 1321, 1327, 1331, 1351, 1369, 1377, 1391, 1398, 1410, 1416, 1419, 1434, 1454, 1457, 1462, 1468, 1472, 1477, 1477, 1479, 1483, 1488, 1489, 1494, 1496, 1502, 1505, 1507, 1508, 1520, 1537, 1658, 1668, 1773, 2992, 2994, 3004, 3007, 3020, 3027, 3045, 3053, 3063, 3064, 3065, 3068, 3072, 3079, 3085, 3089, 3107, 3109, 3128, 3128, 3131, 3140, 3146, 3148, 3177, 3460, 3497, 3526, 3534, 3573, 3578, 3590
Zero-point energy: 304.7 kcal/mol
Entropy at 298.15 K (vibrations below 60 cm^-1 counted as 60): 723.9 J/(mol K)
Rotational constants (GHz): 0.351, 0.169, 0.141

55
CN[C@@]1(P(C)C)C[C@@H]([C@@H](C)C(=O)OC)[C@H](N)N(CCO)[C@H]1NN
H -0.765 3.566 1.160
H -0.845 2.243 -0.602
H 1.835 -5.300 3.707
C -2.562 1.477 -2.441
H 0.031 -3.314 -0.298
P -0.896 1.005 -3.057
O -0.924 -3.344 2.322
H 2.012 0.135 -1.125
H -3.084 1.932 -3.283
N 0.513 -0.594 2.583
H 2.775 -0.787 -3.077
H 1.340 -1.743 -2.693
H 1.841 3.786 0.832
H -3.069 2.460 2.359
H 0.930 4.281 -0.432
C -0.199 2.688 -3.297
H 2.151 -2.026 -0.727
H 2.422 -3.534 0.138
H -0.368 3.343 -2.440
N -0.315 1.056 0.967
H -1.744 -0.664 -1.028
C 0.023 0.457 -1.495
C -0.306 -1.334 0.413
H -1.251 -1.540 0.919
H -0.370 -0.897 2.976
H 0.647 -4.077 4.238
H -2.551 2.193 -1.619
C 1.968 -2.549 0.209
H 2.459 -2.012 1.018
C -0.667 -0.837 -1.008
H 0.100 -5.492 3.324
H -0.487 -1.621 -1.745
C -0.031 1.556 -0.372
C -2.010 2.412 2.105
C 0.370 -0.214 1.197
H -0.678 3.135 -4.168
C 0.915 -4.785 3.458
O 1.181 -4.091 2.235
O -1.723 3.556 1.330
C 0.470 -2.662 0.466
N 1.234 2.282 -0.319
H -3.130 0.596 -2.147
H 0.869 2.612 -3.500
C 0.152 -3.371 1.774
N 1.022 3.566 0.282
H -1.943 0.285 2.033
C 1.696 -0.737 -2.941
H 1.612 2.367 -1.253
H -2.395 1.027 0.505
C -1.718 1.118 1.363
N 1.420 0.277 -1.932
H 1.247 -0.455 -3.890
H 0.848 0.194 3.122
H -1.432 2.419 3.035
H 1.379 -0.043 0.816

CN[C@@]1(P(C)C)C[C@@H]([C@H](C)C(=O)OC)[C@@H](N)N(CCO)[C@@H]1NN, C14H32N5O3P:

Vibrational wavenumbers, cm⁻¹: 27, 38, 48, 56, 64, 77, 97, 107, 126, 132, 140, 154, 160, 168, 192, 197, 210, 222, 230, 235, 243, 248, 251, 263, 272, 275, 283, 295, 306, 312, 318, 335, 362, 374, 380, 398, 403, 437, 475, 503, 521, 559, 615, 639, 658, 688, 701, 712, 726, 737, 768, 788, 806, 841, 847, 861, 868, 878, 888, 903, 928, 938, 963, 976, 985, 988, 1017, 1030, 1032, 1044, 1052, 1077, 1096, 1098, 1117, 1134, 1138, 1154, 1161, 1162, 1175, 1185, 1191, 1200, 1215, 1221, 1238, 1245, 1260, 1284, 1302, 1306, 1324, 1327, 1329, 1344, 1350, 1375, 1379, 1392, 1402, 1405, 1407, 1411, 1417, 1434, 1458, 1463, 1464, 1470, 1479, 1486, 1492, 1492, 1495, 1496, 1501, 1508, 1509, 1512, 1520, 1524, 1536, 1537, 1652, 1664, 1782, 2961, 3008, 3010, 3024, 3029, 3033, 3034, 3046, 3049, 3051, 3054, 3065, 3074, 3080, 3082, 3107, 3116, 3117, 3122, 3124, 3137, 3144, 3147, 3153, 3179, 3428, 3478, 3504, 3528, 3565, 3589, 3631
Zero-point energy: 305.0 kcal/mol
Entropy at 298.15 K (vibrations below 60 cm^-1 counted as 60): 725.5 J/(mol K)
Rotational constants (GHz): 0.331, 0.170, 0.154

55
CN[C@@]1(P(C)C)C[C@@H]([C@H](C)C(=O)OC)[C@@H](N)N(CCO)[C@@H]1NN
O 1.320 3.240 0.061
H -0.831 1.799 0.475
H -0.214 -1.150 2.576
N -1.195 -3.888 -0.560
H -1.253 -1.807 0.839
N 0.779 -1.289 2.445
C 1.593 1.508 1.735
H -1.381 2.645 -3.026
O 0.888 -3.927 -2.414
C 1.483 -1.886 -1.148
H 2.755 -3.219 -2.215
H -2.972 0.113 -2.928
N 0.644 -1.824 0.062
P -0.684 0.543 -2.116
H -0.871 -2.512 -1.925
H -3.080 -0.780 -0.941
H 1.422 2.510 3.642
H -4.425 -0.229 0.782
O 2.897 3.471 1.636
C -1.334 2.253 -2.010
C -1.962 -0.141 -3.250
H 0.183 -4.275 -1.846
H -1.875 -1.219 -3.362
H -1.079 0.502 1.616
H -2.080 -4.201 -0.187
H -1.786 0.309 -4.228
C 0.896 0.531 0.774
H -3.209 0.811 1.500
H 0.963 -2.272 2.601
H 0.622 0.936 3.578
C -3.354 -0.114 0.945
C 1.197 -0.937 1.102
C 0.825 1.845 3.020
H 2.335 5.401 1.114
H 1.327 0.702 -0.216
H 2.279 -1.082 1.074
H -0.519 -3.862 0.201
C -0.613 0.748 0.659
H 2.098 -3.905 -0.724
H -0.656 2.882 -1.436
C -0.796 -1.584 -0.131
H -2.333 2.262 -1.572
N -2.714 -0.034 -0.363
H -0.116 2.346 2.794
H -3.025 -0.948 1.578
C 1.858 -3.294 -1.600
C 3.201 4.747 1.061
C -1.251 -0.127 -0.432
H 1.039 -1.357 -1.994
H 3.496 4.632 0.021
H 2.414 -1.358 -0.930
H 2.553 1.076 2.030
H 4.019 5.144 1.651
C 1.899 2.809 1.028
N -1.378 -2.546 -1.046

CN[C@@]1(P(C)C)C[C@H]([C@@H](C)C(=O)OC)[C@@H](N)N(CCO)[C@H]1NN, C14H32N5O3P:

Vibrational wavenumbers, cm⁻¹: 15, 38, 49, 54, 76, 78, 97, 101, 123, 130, 136, 143, 154, 162, 170, 176, 190, 202, 213, 218, 231, 242, 249, 255, 261, 268, 286, 295, 313, 317, 329, 348, 355, 371, 384, 407, 416, 445, 469, 478, 522, 546, 572, 613, 643, 661, 682, 689, 730, 736, 767, 781, 797, 814, 818, 848, 858, 873, 877, 898, 915, 923, 956, 958, 974, 998, 1010, 1027, 1038, 1048, 1073, 1086, 1098, 1116, 1122, 1133, 1139, 1146, 1172, 1174, 1186, 1194, 1202, 1204, 1218, 1225, 1235, 1250, 1269, 1284, 1297, 1309, 1320, 1323, 1330, 1332, 1340, 1344, 1361, 1371, 1393, 1395, 1403, 1408, 1420, 1427, 1461, 1466, 1473, 1477, 1478, 1479, 1483, 1489, 1492, 1497, 1500, 1506, 1508, 1509, 1512, 1518, 1518, 1541, 1638, 1678, 1782, 2914, 3002, 3016, 3019, 3021, 3028, 3032, 3035, 3043, 3044, 3052, 3065, 3066, 3087, 3091, 3105, 3114, 3117, 3118, 3123, 3124, 3132, 3146, 3149, 3180, 3464, 3494, 3496, 3528, 3553, 3567, 3603
Zero-point energy: 304.0 kcal/mol
Entropy at 298.15 K (vibrations below 60 cm^-1 counted as 60): 733.3 J/(mol K)
Rotational constants (GHz): 0.322, 0.172, 0.135

55
CN[C@@]1(P(C)C)C[C@H]([C@@H](C)C(=O)OC)[C@@H](N)N(CCO)[C@H]1NN
H 0.686 -3.212 -0.293
H -4.779 -2.045 -4.516
H -0.732 -3.629 0.420
H 1.812 0.063 -0.994
H 2.020 1.229 -3.034
C -2.317 -1.378 -2.561
C -0.936 0.473 -0.444
H -0.006 2.829 2.555
H 1.361 4.921 0.185
N 1.463 1.014 -1.045
H -0.017 -1.197 -1.399
C 1.126 1.351 -2.425
C 0.388 1.146 -0.059
O -3.514 -1.835 -2.962
C -3.803 -1.606 -4.347
N 2.312 1.538 2.888
C -0.222 -1.658 0.658
P -0.055 2.984 0.071
H -4.135 -2.014 -0.552
H 2.066 3.667 1.203
H 1.565 -0.823 3.112
N 2.228 0.982 1.578
O 3.923 -1.227 1.976
H 3.479 -0.446 1.604
C -0.712 3.130 1.783
N 1.010 -0.981 1.074
H -3.089 -1.598 0.806
C 1.555 3.851 0.259
H 2.321 2.551 2.854
H -0.985 4.174 1.939
H 0.327 0.739 -2.853
C 1.530 -1.581 2.326
H -1.662 0.670 0.352
C -3.296 -1.397 -0.244
H 0.821 2.395 -2.485
H 2.880 -2.891 1.317
H 3.193 1.236 3.286
H 2.209 3.568 -0.564
H 0.223 0.724 2.058
H -1.909 -2.782 -1.094
H -3.595 -0.354 -0.336
H -1.333 0.927 -1.353
C 0.901 0.486 1.230
C 2.907 -2.194 2.160
H -1.622 2.538 1.885
C -2.063 -1.698 -1.100
H -3.819 -0.540 -4.557
H -0.985 -1.588 1.453
H 0.848 -2.367 2.648
H 2.551 1.610 0.853
H -3.052 -2.081 -4.973
N 0.102 -3.069 0.523
O -1.550 -0.819 -3.304
C -0.769 -1.026 -0.624
H 3.152 -2.762 3.060

C=C[C@@H]1C[C@H]1/C=C\P(C)C, C9H15P:

Vibrational wavenumbers, cm⁻¹: 15, 37, 85, 95, 152, 190, 202, 211, 232, 235, 277, 333, 352, 437, 497, 561, 664, 682, 713, 726, 730, 827, 832, 869, 887, 897, 917, 928, 954, 968, 981, 1002, 1012, 1054, 1067, 1113, 1135, 1216, 1233, 1258, 1298, 1313, 1325, 1328, 1364, 1419, 1466, 1469, 1472, 1478, 1481, 1498, 1653, 1693, 3026, 3028, 3116, 3116, 3119, 3124, 3128, 3137, 3140, 3142, 3150, 3157, 3162, 3233, 3242
Zero-point energy: 134.2 kcal/mol
Entropy at 298.15 K (vibrations below 60 cm^-1 counted as 60): 462.3 J/(mol K)
Rotational constants (GHz): 2.423, 0.464, 0.450

25
C=C[C@@H]1C[C@H]1/C=C\P(C)C
C 3.056 -0.073 1.238
C -1.646 -0.666 -2.334
C -2.952 1.778 -1.935
H -1.599 -0.565 -3.418
H 3.610 0.823 3.065
H 3.371 -0.305 0.225
H 1.395 -0.288 2.620
C 1.703 -0.516 1.608
H -1.018 -0.289 1.999
H -2.614 -1.078 -2.050
H 0.518 -2.396 1.627
H -3.019 1.957 -3.008
H -3.010 2.741 -1.430
C -1.650 0.549 0.184
C 1.153 -1.779 1.008
C 0.605 -0.449 0.560
H -2.620 0.797 0.604
H 1.786 -2.318 0.317
H 0.920 -0.106 -0.418
C -0.749 -0.053 0.973
H -3.796 1.160 -1.626
C 3.890 0.576 2.050
P -1.344 0.978 -1.557
H -0.863 -1.356 -2.020
H 4.873 0.876 1.717

FC(F)(F)OC(=S)CCCl, C4H4ClF3OS:

Vibrational wavenumbers, cm⁻¹: 25, 53, 93, 111, 156, 242, 275, 335, 403, 423, 496, 532, 596, 631, 695, 708, 767, 892, 914, 948, 1077, 1149, 1186, 1206, 1246, 1270, 1277, 1330, 1359, 1399, 1455, 1482, 3035, 3100, 3108, 3167
Zero-point energy: 53.1 kcal/mol
Entropy at 298.15 K (vibrations below 60 cm^-1 counted as 60): 423.1 J/(mol K)
Rotational constants (GHz): 1.965, 0.491, 0.467

14
FC(F)(F)OC(=S)CCCl
F 3.453 -0.706 -0.155
C -2.067 0.968 0.458
C -0.657 0.567 0.816
H -2.540 1.475 1.293
F 2.070 -2.320 -0.436
H -2.661 0.110 0.158
S -0.712 -1.280 -1.268
C 0.011 -0.346 -0.177
Cl -2.076 2.111 -0.911
H -0.668 0.035 1.772
O 1.362 -0.257 0.058
C 2.264 -1.028 -0.632
H -0.030 1.448 0.952
F 2.249 -0.778 -1.928